**Bond strengths, computed (gas phase, 298.15 K, machine-learned potential, ±0.02 eV)**

**COC(C)(C)CCO**

bond: radicals formed, bond dissociation enthalpy (eV)
- O-H: COC(C)(C)CC[O] + [H], 4.616
- C-H: [CH2]C(C)(CCO)OC + [H], 4.428
- C-H: COC(C)(C)[CH]CO + [H], 4.334
- C-H: [CH2]OC(C)(C)CCO + [H], 4.170
- C-O: [CH2]CC(C)(C)OC + [OH], 4.128
- C-H: COC(C)(C)C[CH]O + [H], 4.013
- C-C: [CH2]C(C)(C)OC + [CH2]O, 3.823
- C-O: C[O] + C[C](C)CCO, 3.767
- C-C: CO[C](C)C + [CH2]CO, 3.748
- C-C: CO[C](C)CCO + [CH3], 3.703
- C-O: [CH3] + CC(C)([O])CCO, 3.598

**COC(C)(C)CF**

- C-F: [CH2]C(C)(C)OC + [F], 4.901
- C-H: [CH2]C(C)(CF)OC + [H], 4.445
- C-H: COC(C)(C)[CH]F + [H], 4.340
- C-H: [CH2]OC(C)(C)CF + [H], 4.154
- C-C: CO[C](C)C + [CH2]F, 3.778
- C-O: C[O] + C[C](C)CF, 3.678
- C-C: CO[C](C)CF + [CH3], 3.675
- C-O: [CH3] + CC(C)([O])CF, 3.594

**COC(C)(C)CN(C)C**

- C-H: [CH2]C(C)(CN(C)C)OC + [H], 4.426
- C-H: [CH2]OC(C)(C)CN(C)C + [H], 4.123
- C-H: [CH2]N(C)CC(C)(C)OC + [H], 4.001
- C-H: COC(C)(C)[CH]N(C)C + [H], 3.922
- C-C: CO[C](C)CN(C)C + [CH3], 3.640
- C-O: C[O] + C[C](C)CN(C)C, 3.605
- C-O: [CH3] + CN(C)CC(C)(C)[O], 3.481
- C-N: [CH2]C(C)(C)OC + C[N]C, 3.393
- C-N: C[N]CC(C)(C)OC + [CH3], 3.325
- C-C: CO[C](C)C + [CH2]N(C)C, 3.261

**COC(C)(C)CO**

- O-H: COC(C)(C)C[O] + [H], 4.592
- C-H: [CH2]C(C)(CO)OC + [H], 4.432
- C-O: [CH2]C(C)(C)OC + [OH], 4.178
- C-H: COC(C)(C)[CH]O + [H], 4.157
- C-H: [CH2]OC(C)(C)CO + [H], 4.152
- C-O: C[O] + C[C](C)CO, 3.775
- C-C: CO[C](C)CO + [CH3], 3.766
- C-C: CO[C](C)C + [CH2]O, 3.637
- C-O: [CH3] + CC(C)([O])CO, 3.585

**COC(C)(C)COC(C)=O**

- C-H: [CH2]C(C)(COC(C)=O)OC + [H], 4.451
- C-O: COC(C)(C)C[O] + C[C]=O, 4.298
- C-H: [CH2]C(=O)OCC(C)(C)OC + [H], 4.282
- C-H: COC(C)(C)[CH]OC(C)=O + [H], 4.267
- C-H: [CH2]OC(C)(C)COC(C)=O + [H], 4.185
- C-C: COC(C)(C)CO[C]=O + [CH3], 4.101
- C-O: [CH2]C(C)(C)OC + CC([O])=O, 3.881
- C-O: C[O] + C[C](C)COC(C)=O, 3.705
- C-C: CO[C](C)COC(C)=O + [CH3], 3.700
- C-C: CO[C](C)C + [CH2]OC(C)=O, 3.688
- C-O: [CH3] + CC(=O)OCC(C)(C)[O], 3.618

**COC(C)(C)Cc1ccccc1**

- C-H: COC(C)(C)Cc1cc[c]cc1 + [H], 4.888
- C-H: COC(C)(C)Cc1c[c]ccc1 + [H], 4.870
- C-H: COC(C)(C)Cc1[c]cccc1 + [H], 4.866
- C-C: [CH2]C(C)(C)OC + [c]1ccccc1, 4.472
- C-H: [CH2]C(C)(Cc1ccccc1)OC + [H], 4.423
- C-H: [CH2]OC(C)(C)Cc1ccccc1 + [H], 4.134
- C-H: COC(C)(C)[CH]c1ccccc1 + [H], 3.846
- C-C: CO[C](C)Cc1ccccc1 + [CH3], 3.697
- C-O: C[O] + C[C](C)Cc1ccccc1, 3.678
- C-O: [CH3] + CC(C)([O])Cc1ccccc1, 3.569
- C-C: CO[C](C)C + [CH2]c1ccccc1, 3.166

**COCC(C)(C)C(=O)OC**

- C-H: [CH2]C(C)(COC)C(=O)OC + [H], 4.453
- C-O: COCC(C)(C)[C]=O + C[O], 4.316
- C-H: [CH2]OC(=O)C(C)(C)COC + [H], 4.306
- C-H: [CH2]OCC(C)(C)C(=O)OC + [H], 4.180
- C-H: CO[CH]C(C)(C)C(=O)OC + [H], 4.155
- C-C: COC[C](C)C + CO[C]=O, 3.962
- C-O: COCC(C)(C)C([O])=O + [CH3], 3.770
- C-O: C[O] + [CH2]C(C)(C)C(=O)OC, 3.764
- C-O: [CH3] + COC(=O)C(C)(C)C[O], 3.625
- C-C: COC[C](C)C(=O)OC + [CH3], 3.555
- C-C: [CH2]OC + COC(=O)[C](C)C, 3.344

**COCC(C)(C)C(F)(F)F**

- C-F: COCC(C)(C)[C](F)F + [F], 5.532
- C-H: [CH2]C(C)(COC)C(F)(F)F + [H], 4.477
- C-C: COC[C](C)C + F[C](F)F, 4.286
- C-H: [CH2]OCC(C)(C)C(F)(F)F + [H], 4.193
- C-H: CO[CH]C(C)(C)C(F)(F)F + [H], 4.163
- C-C: COC[C](C)C(F)(F)F + [CH3], 3.917
- C-O: C[O] + [CH2]C(C)(C)C(F)(F)F, 3.736
- C-C: [CH2]OC + C[C](C)C(F)(F)F, 3.685
- C-O: [CH3] + CC(C)(C[O])C(F)(F)F, 3.620